Computed effects of one substituent (gas phase, 298.15 K, from a machine-learned potential, ±2 kJ/mol):

Bond dissociation enthalpy

substituent: molecule, product, bond dissociation enthalpy (kJ/mol)
chloro: CS(=O)(=O)C(O)C(=O)OCCl, CS(=O)(=O)C(O)[C]=O + [O]CCl, 411
methylthio: CSCOC(=O)C(O)S(C)(=O)=O, CSC[O] + CS(=O)(=O)C(O)[C]=O, 422
trifluoromethyl: CS(=O)(=O)C(O)C(=O)OCC(F)(F)F, CS(=O)(=O)C(O)[C]=O + [O]CC(F)(F)F, 424
acetyl: CC(=O)COC(=O)C(O)S(C)(=O)=O, CC(=O)C[O] + CS(=O)(=O)C(O)[C]=O, 429
amino: CS(=O)(=O)C(O)C(=O)OCN, CS(=O)(=O)C(O)[C]=O + NC[O], 432
carboxy: CS(=O)(=O)C(O)C(=O)OCC(=O)O, CS(=O)(=O)C(O)[C]=O + [O]CC(=O)O, 433
methyl: CCOC(=O)C(O)S(C)(=O)=O, CC[O] + CS(=O)(=O)C(O)[C]=O, 434
tert-butyl: CC(C)(C)COC(=O)C(O)S(C)(=O)=O, CC(C)(C)C[O] + CS(=O)(=O)C(O)[C]=O, 435
methylsulfonyl: CS(=O)(=O)COC(=O)C(O)S(C)(=O)=O, CS(=O)(=O)C[O] + CS(=O)(=O)C(O)[C]=O, 436
acetamido: CC(=O)NCOC(=O)C(O)S(C)(=O)=O, CC(=O)NC[O] + CS(=O)(=O)C(O)[C]=O, 436
ethyl: CCCOC(=O)C(O)S(C)(=O)=O, CCC[O] + CS(=O)(=O)C(O)[C]=O, 437
hydroxymethyl: CS(=O)(=O)C(O)C(=O)OCCO, CS(=O)(=O)C(O)[C]=O + [O]CCO, 442

dimethylamino: CN(C)CC=[N+]=[N-], CN(C)[CH]C=[N+]=[N-] + [H], 283
methyl: CCC=[N+]=[N-], C[CH]C=[N+]=[N-] + [H], 305
mercapto: [N-]=[N+]=CCS, [N-]=[N+]=C[CH]S + [H], 306
acetyl: CC(=O)CC=[N+]=[N-], CC(=O)[CH]C=[N+]=[N-] + [H], 307
4-chlorophenyl: [N-]=[N+]=CCc1ccc(Cl)cc1, [N-]=[N+]=C[CH]c1ccc(Cl)cc1 + [H], 318
4-fluorophenyl: [N-]=[N+]=CCc1ccc(F)cc1, [N-]=[N+]=C[CH]c1ccc(F)cc1 + [H], 319
carboxymethyl: [N-]=[N+]=CCCC(=O)O, [N-]=[N+]=C[CH]CC(=O)O + [H], 323
tert-butyl: CC(C)(C)CC=[N+]=[N-], CC(C)(C)[CH]C=[N+]=[N-] + [H], 327
H: CC=[N+]=[N-], [CH2]C=[N+]=[N-] + [H], 348
methylsulfonyl: CS(=O)(=O)CC=[N+]=[N-], CS(=O)(=O)[CH]C=[N+]=[N-] + [H], 350
cyanomethyl: N#CCCC=[N+]=[N-], N#CC[CH]C=[N+]=[N-] + [H], 350
methylsulfinyl: CS(=O)CC=[N+]=[N-], CS(=O)[CH]C=[N+]=[N-] + [H], 351

Deprotonation enthalpy

substituent: molecule, product, deprotonation enthalpy (kJ/mol)
trifluoromethyl: NNC(=S)NC(F)(F)F, N[N-]C(=S)NC(F)(F)F, 1381
ethynyl: C#CNC(=S)NN, C#CNC(=S)[N-]N, 1416
methylthio: CSNC(=S)NN, CSNC(=S)[N-]N, 1419
trimethylsilyl: C[Si](C)(C)NC(=S)NN, C[Si](C)(C)NC(=S)[N-]N, 1424
methoxycarbonyl: COC(=O)NC(=S)NN, COC(=O)NC(=S)[N-]N, 1425
benzyl: NNC(=S)NCc1ccccc1, N[N-]C(=S)NCc1ccccc1, 1425
H: NNC(N)=S, N[N-]C(N)=S, 1434
dimethylamino: CN(C)NC(=S)NN, CN(C)NC(=S)[N-]N, 1441